Isomers, computed (isolated molecules, 298.15 K)

C8H8N2 (±0.8 kJ/mol):

isomer,enthalpy above the lowest of these (kJ/mol)
N#C[C@H]1C=CCC[C@H]1C#N,5
N#C[C@H]1C=CCC[C@@H]1C#N,0

C11H12N2O3 (±3 kJ/mol):

isomer,enthalpy above the lowest of these (kJ/mol)
C=C[C@H](N/C=C\Oc1ccccc1)[N+](=O)[O-],531
O=C1C[C@H](c2ccccc2)CCN1[N+](=O)[O-],409
N#CCC[C@H](CO)c1ccc([N+](=O)[O-])cc1,395
COc1ccc(C[C@](O)(C#N)C(N)=O)cc1,134
N#Cc1ccc(C[C@H](O)[C@H](O)C(N)=O)cc1,64
CC(=O)N[C@H]1COC(=O)[C@H]1c1ccncc1,61
NC(=O)CC(=O)/C=C(\O)c1ccc(N)cc1,26
CC(=O)c1cccc(C(=O)NCC(N)=O)c1,0